Bond strengths (computed, gas phase, 298.15 K, ±0.5 kcal/mol)

C=CCC=CN(C)CO

bond,radicals formed,bond dissociation enthalpy (kcal/mol)
C-H,[CH]=CCC=CN(C)CO + [H] (hydrogen atom),111.5
C-H,C=CC[C]=CN(C)CO + [H] (hydrogen atom),110.2
C-H,C=[C]CC=CN(C)CO + [H] (hydrogen atom),107.8
C-H,C=CCC=[C]N(C)CO + [H] (hydrogen atom),106.8
O-H,C=CCC=CN(C)C[O] + [H] (hydrogen atom),106.4
C-N,[CH]=CCC=C + C[N]CO,97.0
C-H,C=CCC=CN(C)[CH]O + [H] (hydrogen atom),96.6
C-H,[CH2]N(C=CCC=C)CO + [H] (hydrogen atom),93.5
C-O,[CH2]N(C)C=CCC=C + [OH] (hydroxyl radical),89.8
C-C,[CH2]C=C (allyl radical) + [CH]=CN(C)CO,86.8
C-C,[CH]=C (vinyl radical) + [CH2]C=CN(C)CO,84.1
C-H,C=C[CH]C=CN(C)CO + [H] (hydrogen atom),73.7
C-N,C=CCC=C[N]C + [CH2]O,70.4
C-N,C=CCC=C[N]CO + [CH3] (methyl radical),70.3

CSCC(Br)C1CC1

bond,radicals formed,bond dissociation enthalpy (kcal/mol)
C-H,CSCC(Br)C1[CH]C1 + [H] (hydrogen atom),109.1
C-H,CSCC(Br)[C]1CC1 + [H] (hydrogen atom),103.7
C-C,CSC[CH]Br + [CH]1CC1,97.8
C-H,CSC[C](Br)C1CC1 + [H] (hydrogen atom),94.4
C-H,[CH2]SCC(Br)C1CC1 + [H] (hydrogen atom),93.5
C-H,CS[CH]C(Br)C1CC1 + [H] (hydrogen atom),90.3
C-C,[CH2]SC + Br[CH]C1CC1,79.4
C-S,[CH3] (methyl radical) + [S]CC(Br)C1CC1,73.4
C-S,C[S] + [CH2]C(Br)C1CC1,70.8
C-Br,CSC[CH]C1CC1 + [Br] (bromine atom),67.7

O=C(O)CC(=O)[SiH3]

bond,radicals formed,bond dissociation enthalpy (kcal/mol)
O-H,[O]C(=O)CC(=O)[SiH3] + [H] (hydrogen atom),111.6
C-O,O=[C]CC(=O)[SiH3] + [OH] (hydroxyl radical),109.7
C-H,O=C(O)[CH]C(=O)[SiH3] + [H] (hydrogen atom),91.0
Si-H,O=C(O)CC(=O)[SiH2] + [H] (hydrogen atom),89.4
C-C,O=[C]O + [CH2]C(=O)[SiH3],84.7
C-Si,O=[C]CC(=O)O + [SiH3],72.7
C-C,[CH2]C(=O)O + O=[C][SiH3],70.3